Calculated deprotonation enthalpies of CC(=O)NN1CCN(C(N)=O)CC1 (gas phase, 298.15 K, ±0.02 eV)

ion formed: atom | deprotonation enthalpy (eV)
CC(=O)[N-]N1CCN(C(N)=O)CC1: N | 15.076
CC(=O)NN1CCN(C([NH-])=O)CC1: N | 15.202
[CH2-]C(=O)NN1CCN(C(N)=O)CC1: C | 15.939